# Geometry (computed, isolated molecules, Å, at the energy minimum)

16
C4H7NO4
H -0.3944 0.0642 -2.8852
H 1.1195 0.9578 -2.5463
H -0.7898 -0.1535 3.3917
C -0.2283 0.8276 -0.9027
N 1.0936 -1.0333 -1.9120
H 0.6951 -0.6462 2.5698
O -0.7990 1.8846 -0.9190
H -0.1772 1.5021 1.6092
H -1.7037 0.7084 1.2197
O 2.2716 -0.9688 -1.6012
O -0.0662 0.0449 0.1534
C -0.3738 -0.4902 2.4439
H -0.8348 -1.4391 2.1797
C -0.6407 0.5439 1.3835
O 0.4372 -2.0553 -2.0234
C 0.3910 0.2529 -2.1611
SMILES: CCOC(=O)C[N+](=O)[O-]

28
C7H17NOSSi
N -0.0125 1.9639 -0.7974
C 0.1573 1.4230 0.4521
H -0.7417 -1.6218 -1.6026
H -0.3805 0.9250 -2.5785
H 0.7153 3.3810 -2.1148
C 1.0744 2.7704 -1.2896
H -2.6159 -2.2626 0.7519
C -0.8750 0.4795 0.9929
C -1.7393 -2.4036 1.3858
H -0.9420 0.6862 2.0620
H -2.0284 -2.1782 2.4133
O 1.1539 1.7022 1.1097
H 1.4423 3.4040 -0.4917
H 0.8952 -1.0243 -1.3129
Si -0.3175 -1.3267 0.8338
S 2.4744 1.8049 -1.9504
H -1.6656 0.8112 -1.3767
H -1.4643 -3.4587 1.3422
H 2.8857 1.3962 -0.7439
C 0.1228 -1.7016 -0.9420
C 1.1661 -1.5781 1.9282
H -1.8650 0.6178 0.5620
H 0.9100 -1.4157 2.9759
H -1.4436 2.3132 -2.2751
H 1.9545 -0.8709 1.6704
H 1.5595 -2.5910 1.8289
C -0.9272 1.4743 -1.8086
H 0.5072 -2.7196 -1.0250
SMILES: CN(CS)C(=O)C[Si](C)(C)C

13
C3H8OSi
H 1.7387 0.0376 2.0394
C -1.7147 0.9987 -0.9786
H -0.8904 -0.8997 0.8559
H -0.2474 -1.3367 -0.6999
O -2.5584 0.1431 -1.0803
H 0.3814 1.0771 -1.1246
H 2.6180 -0.5675 -0.1027
H -0.2482 1.5199 0.4349
Si 1.5676 -0.8765 0.8904
C -0.3553 0.7840 -0.3691
H 1.7412 -2.2668 1.3526
C -0.1215 -0.6360 0.1273
H -1.9109 2.0227 -1.3452
SMILES: O=CCC[SiH3]

16
C4H6BrF3O2
O 0.9048 -0.5966 0.7633
Br -1.2793 -0.0649 -2.6338
H -0.1593 -1.7732 -0.5734
F 0.8524 -2.6824 1.5343
H -1.1298 -0.5801 0.3378
H 1.0159 0.1085 -1.7214
C -0.1822 -0.7661 -0.1639
F -0.2445 -1.1666 2.5814
H 0.6762 1.8517 0.0168
F 1.9098 -1.1311 2.5934
H 0.1292 2.3773 -1.5838
C 0.0513 0.2642 -1.2448
C -0.0754 1.6955 -0.7560
O -1.3227 1.9587 -0.1577
H -1.9966 1.8866 -0.8397
C 0.8503 -1.3815 1.8475
SMILES: OC[C@H](Br)COC(F)(F)F